**Geometry (computed, gas phase, Å, at the energy minimum)**

45
C16H22BrN3O2S
H -1.564 0.496 -3.498
H -0.546 -4.807 -0.008
H 0.284 -5.115 -4.196
H 3.278 0.372 1.420
C -0.827 3.537 2.449
C -0.455 -3.237 -3.471
C -0.055 -4.553 -3.338
O 0.903 -1.386 2.040
S 0.208 0.169 -0.734
C -0.516 -4.380 -1.001
H 3.280 2.715 2.336
H 0.960 4.714 2.284
N -0.904 -3.113 -1.118
C -0.031 0.562 1.037
C -0.252 -0.765 1.737
H 1.086 3.355 3.399
C 0.692 3.664 2.427
H -1.266 2.188 0.391
H -0.425 -2.764 -4.440
C -1.144 -0.497 -3.629
C -1.263 1.465 1.215
H 3.438 3.219 0.639
H -2.187 2.092 2.911
C -1.454 -0.484 -1.192
N -1.266 2.143 2.506
H -1.217 4.049 3.329
H 1.266 1.088 2.639
O -1.330 -1.244 1.987
H -1.242 4.043 1.564
C 2.863 2.610 1.334
C 1.215 1.276 1.565
H 2.610 0.983 -0.106
H -1.656 -0.975 -4.462
H -1.808 -1.120 -0.387
H 0.654 -2.239 2.418
Br 0.445 -6.928 -1.829
N -1.355 -1.245 -2.405
H -2.139 0.344 -1.356
H -0.083 -0.394 -3.878
C 2.632 1.123 0.974
C -0.089 -5.138 -2.079
C 1.330 2.800 1.361
H 0.977 3.071 0.361
C -0.891 -2.544 -2.327
H -2.155 0.848 1.129

Structure: CN(CS[C@]1(C(=O)O)CNCC[C@H]2CC[C@@H]21)c1ccc(Br)cn1